Computed reaction enthalpies from bond strengths (gas phase, 298.15 K, bond dissociation enthalpies in kJ/mol, from a machine-learned potential, ±2 kJ/mol)

C=CC(OC(C)=N)c1ccccc1 + hydrogen ([H][H]) -> ethylene (C=C) + CC(=N)OCc1ccccc1: ΔH -21.4 kJ/mol
  broken: C-C in C=CC(OC(C)=N)c1ccccc1 363.0, H-H in hydrogen ([H][H]) 435.4
  formed: C-H in ethylene (C=C) 462.1, C-H in CC(=N)OCc1ccccc1 357.7

CC(=O)OCC(=O)OC(C)Cc1ccccc1 + ammonia (N) -> CC(=O)ON + CC(=O)OC(C)Cc1ccccc1: ΔH 146.2 kJ/mol
  broken: O-C in CC(=O)OCC(=O)OC(C)Cc1ccccc1 348.0, N-H in ammonia (N) 448.6
  formed: O-N in CC(=O)ON 238.4, C-H in CC(=O)OC(C)Cc1ccccc1 412.0

C=CC1CCCC(OC)C1 + hydrogen chloride (Cl) -> COC1CCCC(Cl)C1 + ethylene (C=C): ΔH 25.9 kJ/mol
  broken: C-C in C=CC1CCCC(OC)C1 416.8, Cl-H in hydrogen chloride (Cl) 431.1
  formed: C-Cl in COC1CCCC(Cl)C1 359.9, C-H in ethylene (C=C) 462.1

OCCc1ccncc1 + hydrogen fluoride (F) -> FCCc1ccncc1 + water (O): ΔH -0.1 kJ/mol
  broken: C-O in OCCc1ccncc1 399.0, F-H in hydrogen fluoride (F) 570.3
  formed: C-F in FCCc1ccncc1 473.0, O-H in water (O) 496.4